Computed deprotonation enthalpies (isolated molecules, 298.15 K, ±2 kJ/mol):

NC(Br)C(=O)NCF:

ion formed,atom,deprotonation enthalpy (kJ/mol)
NC(Br)C(=O)[N-]CF,N,1421.9
N[C-](Br)C(=O)NCF,C,1507.4

NC(Br)C(=O)NCO:

ion formed,atom,deprotonation enthalpy (kJ/mol)
NC(Br)C(=O)[N-]CO,N,1426.6
NC(Br)C(=O)NC[O-],O,1492.8

NC(Br)C(=O)NCc1ccc(C(F)(F)F)cc1:

ion formed,atom,deprotonation enthalpy (kJ/mol)
NC(Br)C(=O)[N-]Cc1ccc(C(F)(F)F)cc1,N,1415.8

NC(Br)C(=O)NCc1ccccc1:

ion formed,atom,deprotonation enthalpy (kJ/mol)
NC(Br)C(=O)[N-]Cc1ccccc1,N,1441.3

NC(C(=O)NCBr)C1CCC1:

ion formed,atom,deprotonation enthalpy (kJ/mol)
NC(C(=O)[N-]CBr)C1CCC1,N,1455.4

NC(C(=O)NCBr)c1ccc(F)cc1:

ion formed,atom,deprotonation enthalpy (kJ/mol)
N[C-](C(=O)NCBr)c1ccc(F)cc1,C,1438.2

NC(C(=O)NCC(=O)O)C(F)(F)F:

ion formed,atom,deprotonation enthalpy (kJ/mol)
NC(C(=O)NCC(=O)[O-])C(F)(F)F,O,1368.7
NC(C(=O)[N-]CC(=O)O)C(F)(F)F,N,1380.5
N[C-](C(=O)NCC(=O)O)C(F)(F)F,C,1418.7
NC(C(=O)N[CH-]C(=O)O)C(F)(F)F,C,1476.4

NC(C(=O)NCC(F)(F)F)C1CC1:

ion formed,atom,deprotonation enthalpy (kJ/mol)
NC(C(=O)[N-]CC(F)(F)F)C1CC1,N,1446.9
N[C-](C(=O)NCC(F)(F)F)C1CC1,C,1539.3

NC(C(=O)NCC(F)(F)F)c1ccc(F)cc1:

ion formed,atom,deprotonation enthalpy (kJ/mol)
NC(C(=O)[N-]CC(F)(F)F)c1ccc(F)cc1,N,1423.3
N[C-](C(=O)NCC(F)(F)F)c1ccc(F)cc1,C,1460.5
[NH-]C(C(=O)NCC(F)(F)F)c1ccc(F)cc1,N,1529.2

NC(C(=O)NCC1CC1)C(F)(F)F:

ion formed,atom,deprotonation enthalpy (kJ/mol)
NC(C(=O)[N-]CC1CC1)C(F)(F)F,N,1451.0
N[C-](C(=O)NCC1CC1)C(F)(F)F,C,1501.2
[NH-]C(C(=O)NCC1CC1)C(F)(F)F,N,1534.7

NC(C(=O)NCC1CC1)C1CC1:

ion formed,atom,deprotonation enthalpy (kJ/mol)
NC(C(=O)[N-]CC1CC1)C1CC1,N,1487.2
[NH-]C(C(=O)NCC1CC1)C1CC1,N,1567.5
N[C-](C(=O)NCC1CC1)C1CC1,C,1568.3

NC(C(=O)NCC1CC1)c1ccc([N+](=O)[O-])cc1:

ion formed,atom,deprotonation enthalpy (kJ/mol)
N[C-](C(=O)NCC1CC1)c1ccc([N+](=O)[O-])cc1,C,1420.4
NC(C(=O)[N-]CC1CC1)c1ccc([N+](=O)[O-])cc1,N,1435.3
[NH-]C(C(=O)NCC1CC1)c1ccc([N+](=O)[O-])cc1,N,1513.3